Geometry and vibrations of C=C[C@@H](CC(=O)O)OC/C=C\c1ccccc1, C14H16O3, calculated (gas phase, Å, at the energy minimum):

Vibrational wavenumbers, cm⁻¹: 14, 31, 41, 53, 70, 87, 103, 112, 157, 202, 230, 277, 286, 335, 366, 392, 413, 430, 442, 490, 519, 552, 599, 625, 642, 670, 687, 705, 713, 733, 788, 820, 856, 864, 904, 938, 942, 964, 978, 991, 1002, 1007, 1017, 1020, 1046, 1050, 1069, 1097, 1109, 1126, 1140, 1173, 1197, 1199, 1213, 1240, 1262, 1289, 1312, 1321, 1327, 1345, 1354, 1373, 1386, 1430, 1443, 1466, 1467, 1480, 1506, 1531, 1622, 1650, 1690, 1695, 1817, 3042, 3056, 3064, 3108, 3126, 3135, 3147, 3150, 3172, 3174, 3181, 3190, 3198, 3208, 3231, 3767
Zero-point energy: 7.404 eV
Entropy at 298.15 K (vibrations below 60 cm^-1 counted as 60): 545.9 J/(mol K)
Rotational constants (GHz): 0.882, 0.266, 0.252

33
C=C[C@@H](CC(=O)O)OC/C=C\c1ccccc1
H -2.210 1.316 -3.614
H -1.794 -0.363 2.410
H 0.861 -0.367 0.779
C 1.263 0.590 1.124
H 2.090 -0.944 5.040
C 1.889 -0.594 3.221
O 1.149 -1.528 3.065
C 2.363 0.333 2.134
H 1.087 0.091 -1.565
H -1.003 -0.472 -4.828
C 1.585 1.019 -1.312
H -1.605 2.046 1.650
C -1.009 1.265 1.180
H 1.940 1.631 -2.129
H -0.741 -2.734 -1.200
C -1.912 -0.984 0.427
C -1.202 -0.573 -3.771
C -1.058 -1.845 -1.730
C -1.875 0.433 -3.087
H -2.676 1.080 -1.205
C -1.642 -0.079 1.375
C -1.705 -0.825 -1.024
H -0.288 -2.511 -3.615
C 1.749 1.392 -0.044
H -2.263 -1.959 0.746
O 2.424 -0.284 4.419
H 2.705 1.270 2.569
C -2.129 0.306 -1.726
H 3.213 -0.144 1.643
O 0.256 1.307 1.837
H -0.886 1.509 0.124
C -0.801 -1.718 -3.089
H 2.229 2.336 0.195